A relaxed molecule, computed positions (Å). Atoms in the order of the SMILES, hydrogens last

CC(=O)CC[C@H](Cl)c1ccc(F)cc1:

Bonds of each atom but hydrogen, with their lengths:
C1: C2 1.506, H15 1.089, H16 1.091, H17 1.086
C2: C1 1.506, O3 1.213, C4 1.514
O3: C2 1.213
C4: C2 1.514, C5 1.518, H18 1.093, H19 1.092
C5: C4 1.518, C6 1.523, H20 1.092, H21 1.091
C6: C5 1.523, Cl7 1.807, C8 1.502, H22 1.086
Cl7: C6 1.807
C8: C6 1.502, C9 1.392, C14 1.394
C9: C8 1.392, C10 1.392, H23 1.082
C10: C9 1.392, C11 1.380, H24 1.079
C11: C10 1.380, F12 1.343, C13 1.385
F12: C11 1.343
C13: C11 1.385, C14 1.388, H25 1.080
C14: C8 1.394, C13 1.388, H26 1.082

Double bond: C2=O3
Aromatic bonds: C8:C9, C8:C14, C9:C10, C10:C11, C11:C13, C13:C14

| atom | x (Å) | y (Å) | z (Å) |
| --- | --- | --- | --- |
| C1 | -2.224 | 3.831 | 0.127 |
| C2 | -1.695 | 2.440 | 0.359 |
| O3 | -1.319 | 2.071 | 1.452 |
| C4 | -1.659 | 1.530 | -0.850 |
| C5 | -0.978 | 0.198 | -0.593 |
| C6 | 0.514 | 0.303 | -0.308 |
| Cl7 | 1.354 | 1.036 | -1.730 |
| C8 | 1.117 | -1.031 | 0.027 |
| C9 | 1.464 | -1.307 | 1.347 |
| C10 | 1.960 | -2.556 | 1.710 |
| C11 | 2.103 | -3.514 | 0.727 |
| F12 | 2.586 | -4.722 | 1.061 |
| C13 | 1.770 | -3.274 | -0.596 |
| C14 | 1.274 | -2.024 | -0.938 |
| H15 | -3.165 | 3.798 | -0.420 |
| H16 | -1.512 | 4.384 | -0.487 |
| H17 | -2.357 | 4.342 | 1.076 |
| H18 | -2.695 | 1.371 | -1.159 |
| H19 | -1.181 | 2.065 | -1.673 |
| H20 | -1.430 | -0.280 | 0.278 |
| H21 | -1.125 | -0.465 | -1.447 |
| H22 | 0.686 | 0.996 | 0.510 |
| H23 | 1.343 | -0.542 | 2.102 |
| H24 | 2.236 | -2.783 | 2.728 |
| H25 | 1.905 | -4.053 | -1.332 |
| H26 | 1.026 | -1.814 | -1.970 |